## Calculated conformers (gas phase, atoms numbered as in the SMILES, hydrogens last, ±0.004 eV)

### Nc1[nH]ncc1/C=N\O

conformer: shape | relative energy (eV)
- 1: H10-N1-C2-N3 161°; C5-C6-C7-N8 -159°; C7-N8-O9-H15 178°; hydrogen bond N1-H···O9 1.94 Å | 0.000
- 2: H10-N1-C2-N3 178°; C5-C6-C7-N8 -4°; C7-N8-O9-H15 -180° | 0.081
- 3: H10-N1-C2-N3 178°; C5-C6-C7-N8 -144°; C7-N8-O9-H15 23°; hydrogen bond N1-H···O9 2.21 Å | 0.244

15
Nc1[nH]ncc1/C=N\O conformer 1, 0.000 eV
N -1.731 0.043 -0.672
C -0.576 0.649 -0.234
N -0.415 1.986 -0.301
N 0.724 2.433 0.298
C 1.287 1.333 0.748
C 0.542 0.161 0.441
C 0.951 -1.161 0.862
N 0.663 -2.334 0.434
O -0.209 -2.292 -0.680
H -1.588 -0.943 -0.842
H -2.172 0.507 -1.449
H -1.069 2.654 -0.662
H 2.228 1.387 1.270
H 1.657 -1.200 1.685
H -0.292 -3.223 -0.897

15
Nc1[nH]ncc1/C=N\O conformer 2, 0.081 eV
N -1.812 -0.508 -1.430
C -1.159 0.093 -0.359
N -1.802 0.952 0.449
N -1.000 1.489 1.406
C 0.183 0.953 1.177
C 0.161 0.051 0.074
C 1.178 -0.788 -0.514
N 2.425 -0.895 -0.234
O 2.790 -0.031 0.810
H -1.206 -1.107 -1.966
H -2.641 -1.015 -1.160
H -2.752 1.264 0.369
H 1.020 1.206 1.799
H 0.887 -1.451 -1.321
H 3.727 -0.213 0.902

15
Nc1[nH]ncc1/C=N\O conformer 3, 0.244 eV
N -0.298 -1.386 1.210
C -0.617 -0.516 0.184
N -1.725 -0.686 -0.565
N -1.873 0.255 -1.532
C -0.817 1.031 -1.386
C 0.031 0.604 -0.330
C 1.200 1.294 0.199
N 2.292 0.781 0.640
O 2.383 -0.610 0.523
H 0.573 -1.159 1.665
H -1.042 -1.547 1.869
H -2.390 -1.433 -0.499
H -0.680 1.877 -2.039
H 1.187 2.375 0.246
H 1.777 -0.879 -0.187

### C=C(C)NC(=O)NC(C)=O

- 1: C1-C2-N4-C5 0°; C2-N4-C5-O6 -1°; N4-C5-N7-C8 0°; C5-N7-C8-C9 179°; hydrogen bond N4-H···O10 1.85 Å | 0.000
- 2: C1-C2-N4-C5 -180°; C2-N4-C5-O6 1°; N4-C5-N7-C8 1°; C5-N7-C8-C9 -180°; hydrogen bond N4-H···O10 1.85 Å | 0.044
- 3: C1-C2-N4-C5 0°; C2-N4-C5-O6 1°; N4-C5-N7-C8 179°; C5-N7-C8-C9 0° | 0.277

### O=C(Nc1nc(CO)cs1)c1ccncn1

- 1: O1-C2-N3-C4 0°; C2-N3-C4-N5 -180°; N5-C6-C7-O8 52°; C6-C7-O8-H20 -47°; O1-C2-C11-C12 1° | 0.000
- 2: O1-C2-N3-C4 0°; C2-N3-C4-N5 -179°; N5-C6-C7-O8 170°; C6-C7-O8-H20 -67°; O1-C2-C11-C12 0° | 0.029
- 3: O1-C2-N3-C4 0°; C2-N3-C4-N5 180°; N5-C6-C7-O8 -180°; C6-C7-O8-H20 -180°; O1-C2-C11-C12 0° | 0.040

### Nc1cccc(NC(=O)Cc2ccccc2)c1

- 1: H18-N1-C2-C3 -159°; C5-C6-N7-C8 175°; C6-N7-C8-O9 1°; N7-C8-C10-C11 0°; C8-C10-C11-C12 -92° | 0.000
- 2: H18-N1-C2-C3 -27°; C5-C6-N7-C8 -179°; C6-N7-C8-O9 -1°; N7-C8-C10-C11 4°; C8-C10-C11-C12 91° | 0.000
- 3: H18-N1-C2-C3 -26°; C5-C6-N7-C8 1°; C6-N7-C8-O9 0°; N7-C8-C10-C11 4°; C8-C10-C11-C12 88° | 0.036

### O=Cn1nc(O)c(F)c1O

- 1: O1-C2-N3-N4 180°; N4-C5-O6-H12 0°; C7-C9-O10-H13 -180°; hydrogen bond O10-H···O1 1.87 Å | 0.000
- 2: O1-C2-N3-N4 -180°; N4-C5-O6-H12 179°; C7-C9-O10-H13 180°; hydrogen bond O10-H···O1 1.87 Å | 0.069
- 3: O1-C2-N3-N4 179°; N4-C5-O6-H12 0°; C7-C9-O10-H13 0° | 0.272
- 4: O1-C2-N3-N4 0°; N4-C5-O6-H12 0°; C7-C9-O10-H13 -1° | 0.326

13
O=Cn1nc(O)c(F)c1O conformer 1, 0.000 eV
O -1.013 2.496 -0.941
C 0.040 1.930 -0.728
N 0.099 0.655 -0.243
N 1.308 0.026 -0.012
C 0.960 -1.154 0.432
O 1.838 -2.095 0.781
C -0.450 -1.323 0.502
F -1.095 -2.405 0.910
C -0.982 -0.150 0.064
O -2.240 0.244 -0.079
H 1.031 2.362 -0.894
H 2.722 -1.740 0.636
H -2.217 1.155 -0.427

13
O=Cn1nc(O)c(F)c1O conformer 2, 0.069 eV
O 2.830 0.411 0.498
C 2.036 0.568 -0.409
N 0.713 0.250 -0.281
N -0.171 0.435 -1.329
C -1.309 0.025 -0.837
O -2.424 0.055 -1.574
C -1.194 -0.426 0.508
F -2.199 -0.896 1.244
C 0.113 -0.274 0.847
O 0.772 -0.534 1.967
H 2.279 0.967 -1.396
H -3.150 -0.294 -1.049
H 1.704 -0.288 1.811

13
O=Cn1nc(O)c(F)c1O conformer 3, 0.272 eV
O -2.098 1.443 -1.658
C -1.116 0.765 -1.766
N -0.379 0.267 -0.692
N 0.728 -0.511 -0.973
C 1.208 -0.842 0.198
O 2.293 -1.604 0.363
C 0.440 -0.297 1.253
F 0.632 -0.424 2.565
C -0.566 0.404 0.657
O -1.578 1.115 1.156
H -0.658 0.441 -2.707
H 2.618 -1.839 -0.513
H -1.522 1.082 2.116

13
O=Cn1nc(O)c(F)c1O conformer 4, 0.326 eV
O 2.585 0.086 -1.719
C 1.835 0.701 -1.018
N 0.700 0.152 -0.420
N 0.347 -1.167 -0.592
C -0.753 -1.306 0.102
O -1.422 -2.458 0.194
C -1.141 -0.099 0.736
F -2.197 0.128 1.516
C -0.193 0.809 0.383
O -0.020 2.107 0.670
H 1.942 1.760 -0.759
H -0.940 -3.110 -0.327
H -0.744 2.396 1.234

### CCc1cccnc1OC(F)(F)F

- 1: C1-C2-C3-C4 99°; N7-C8-O9-C10 0°; C8-O9-C10-F11 61° | 0.000
- 2: C1-C2-C3-C4 0°; N7-C8-O9-C10 0°; C8-O9-C10-F11 62° | 0.017